Conformers (computed, isolated molecules, atoms numbered as in the SMILES, hydrogens last, ±0.1 kcal/mol):

**O=CC[C@H](C=O)CCl**

conformer,shape,relative energy (kcal/mol)
1,O1-C2-C3-C4 2°; C2-C3-C4-C5 -164°; C3-C4-C5-O6 15°; C3-C4-C7-Cl8 63°,0.00
2,O1-C2-C3-C4 0°; C2-C3-C4-C5 -71°; C3-C4-C5-O6 -119°; C3-C4-C7-Cl8 -64°,1.22
3,O1-C2-C3-C4 -9°; C2-C3-C4-C5 57°; C3-C4-C5-O6 -153°; C3-C4-C7-Cl8 -62°,1.27
4,O1-C2-C3-C4 6°; C2-C3-C4-C5 -163°; C3-C4-C5-O6 -143°; C3-C4-C7-Cl8 54°,1.38
5,O1-C2-C3-C4 1°; C2-C3-C4-C5 -163°; C3-C4-C5-O6 8°; C3-C4-C7-Cl8 -172°,1.61

15
O=CC[C@H](C=O)CCl conformer 1, 0.00 kcal/mol
O 0.2834 1.7530 -1.8092
C -0.5916 0.9191 -1.8079
C -0.6549 -0.2400 -0.8580
C 0.4679 -0.2521 0.1597
C 0.6020 -1.6021 0.8301
O 0.0977 -2.6162 0.4202
C 0.3756 0.8468 1.2044
Cl -1.0998 0.6698 2.2031
H -1.4134 0.9733 -2.5420
H -1.6304 -0.2298 -0.3643
H -0.6410 -1.1610 -1.4460
H 1.4188 -0.0781 -0.3604
H 1.2308 -1.6115 1.7395
H 1.2168 0.8035 1.8912
H 0.3383 1.8254 0.7396

15
O=CC[C@H](C=O)CCl conformer 2, 1.22 kcal/mol
O 0.2426 -2.5978 0.2371
C 0.5423 -1.7867 1.0795
C 0.3177 -0.3072 0.9453
C -0.3319 0.1103 -0.3730
C 0.6552 -0.0541 -1.5085
O 1.0296 0.8641 -2.1991
C -0.8394 1.5392 -0.3410
Cl -2.1497 1.7254 0.8597
H 1.0041 -2.1090 2.0282
H 1.2765 0.1995 1.0973
H -0.3153 -0.0006 1.7828
H -1.1620 -0.5740 -0.5687
H 1.0298 -1.0769 -1.6670
H -1.2460 1.8301 -1.3030
H -0.0537 2.2378 -0.0696

15
O=CC[C@H](C=O)CCl conformer 3, 1.27 kcal/mol
O -2.0092 0.0079 0.7142
C -1.2052 -0.7338 1.2268
C 0.2707 -0.6724 0.9492
C 0.6359 0.2669 -0.1923
C 0.1402 1.6789 0.0646
O -0.1293 2.4634 -0.8082
C 0.1660 -0.2007 -1.5579
Cl 0.9238 -1.7601 -1.9961
H -1.5301 -1.4969 1.9541
H 0.7558 -0.3597 1.8797
H 0.6334 -1.6825 0.7513
H 1.7285 0.3446 -0.2163
H 0.0859 1.9744 1.1284
H 0.4426 0.5169 -2.3210
H -0.9090 -0.3470 -1.5765

15
O=CC[C@H](C=O)CCl conformer 4, 1.38 kcal/mol
O -0.3042 2.4063 0.7005
C -1.2108 1.6250 0.5445
C -1.0578 0.2730 -0.0964
C 0.3874 -0.0939 -0.3970
C 0.4601 -1.2354 -1.3879
O 1.2833 -2.1131 -1.3537
C 1.2401 -0.3538 0.8303
Cl 0.5041 -1.5769 1.9083
H -2.2336 1.8815 0.8681
H -1.6530 0.2911 -1.0159
H -1.5289 -0.4686 0.5525
H 0.8408 0.7652 -0.9091
H -0.2947 -1.2021 -2.1962
H 1.3603 0.5508 1.4151
H 2.2068 -0.7491 0.5369

**O=CC[C@H](F)C=O**

conformer,shape,relative energy (kcal/mol)
1,O1-C2-C3-C4 12°; C2-C3-C4-F5 66°; C3-C4-C6-O7 -57°,0.00
2,O1-C2-C3-C4 -12°; C2-C3-C4-F5 -78°; C3-C4-C6-O7 -41°,0.72
3,O1-C2-C3-C4 17°; C2-C3-C4-F5 -163°; C3-C4-C6-O7 -18°,1.18
4,O1-C2-C3-C4 -110°; C2-C3-C4-F5 -63°; C3-C4-C6-O7 -49°,2.50

12
O=CC[C@H](F)C=O conformer 1, 0.00 kcal/mol
O 1.9376 -0.0119 0.1081
C 1.2988 0.6197 -0.6969
C -0.2061 0.6514 -0.7084
C -0.7929 0.0520 0.5495
F -0.4706 0.8421 1.6378
C -0.2993 -1.3609 0.7933
O -0.4587 -2.2269 -0.0289
H 1.8023 1.1993 -1.4877
H -0.5547 1.6761 -0.8417
H -0.5476 0.0779 -1.5740
H -1.8816 0.0187 0.4783
H 0.1728 -1.5377 1.7705

12
O=CC[C@H](F)C=O conformer 2, 0.72 kcal/mol
O -1.3154 -1.9513 0.7723
C -0.4826 -1.8590 -0.0941
C 0.2597 -0.5881 -0.4143
C -0.3332 0.6254 0.2541
F -1.4705 1.0322 -0.4253
C 0.6253 1.7959 0.2886
O 1.7983 1.6736 0.5330
H -0.1993 -2.7369 -0.6982
H 0.2915 -0.4458 -1.4959
H 1.2952 -0.7072 -0.0833
H -0.6329 0.3848 1.2768
H 0.1638 2.7765 0.0861

12
O=CC[C@H](F)C=O conformer 3, 1.18 kcal/mol
O -0.7444 -2.0389 0.2360
C -0.5042 -1.2061 1.0747
C 0.3912 -0.0171 0.8392
C 0.6017 0.2445 -0.6305
F 1.6983 1.0753 -0.8238
C -0.5871 0.9316 -1.2705
O -1.6810 0.9533 -0.7678
H -0.9172 -1.2958 2.0922
H 1.3549 -0.2330 1.3068
H -0.0285 0.8549 1.3401
H 0.7914 -0.6896 -1.1622
H -0.3751 1.4209 -2.2344

12
O=CC[C@H](F)C=O conformer 4, 2.50 kcal/mol
O 0.4463 -2.4075 1.4071
C 0.5019 -1.8178 0.3563
C 0.6628 -0.3218 0.2589
C -0.6142 0.3293 -0.2378
F -0.9034 -0.1118 -1.5212
C -0.5006 1.8402 -0.2818
O -0.0901 2.4871 0.6456
H 0.4181 -2.3603 -0.5990
H 1.4675 -0.0828 -0.4393
H 0.8996 0.0828 1.2408
H -1.4603 0.0626 0.3998
H -0.8276 2.3000 -1.2294

**O=CC[C@H](O)C=O**

conformer,shape,relative energy (kcal/mol)
1,O1-C2-C3-C4 -3°; C2-C3-C4-O5 60°; C3-C4-O5-H12 -61°; C3-C4-C6-O7 -33°; hydrogen bond O5-H···O1 2.11 Å,0.00
2,O1-C2-C3-C4 5°; C2-C3-C4-O5 -63°; C3-C4-O5-H12 66°; C3-C4-C6-O7 -37°; hydrogen bond O5-H···O1 2.17 Å,0.30
3,O1-C2-C3-C4 -4°; C2-C3-C4-O5 -168°; C3-C4-O5-H12 -126°; C3-C4-C6-O7 122°; hydrogen bond O5-H···O7 2.02 Å,0.31
4,O1-C2-C3-C4 27°; C2-C3-C4-O5 72°; C3-C4-O5-H12 -136°; C3-C4-C6-O7 137°; hydrogen bond O5-H···O7 2.04 Å,0.85

13
O=CC[C@H](O)C=O conformer 1, 0.00 kcal/mol
O -1.6814 -0.9231 -0.4056
C -1.3872 -0.5132 0.6954
C -0.1957 0.3595 0.9598
C 0.6260 0.5940 -0.2968
O -0.0980 1.2242 -1.3280
C 1.2568 -0.7028 -0.7788
O 1.6193 -1.5792 -0.0345
H -2.0103 -0.7703 1.5664
H -0.5483 1.3067 1.3739
H 0.4131 -0.1227 1.7275
H 1.4553 1.2651 -0.0607
H -0.8301 0.6369 -1.5456
H 1.3804 -0.7752 -1.8729

13
O=CC[C@H](O)C=O conformer 2, 0.30 kcal/mol
O 1.8092 1.0107 1.1792
C 1.6702 -0.1571 0.8910
C 0.4942 -0.6912 0.1297
C -0.4375 0.4139 -0.3314
O -1.0096 1.1261 0.7424
C -1.5855 -0.1381 -1.1472
O -1.4677 -1.0588 -1.9167
H 2.4281 -0.8958 1.1983
H 0.8509 -1.2741 -0.7224
H -0.0380 -1.3923 0.7795
H 0.1171 1.0937 -0.9911
H -0.2849 1.5838 1.1802
H -2.5464 0.3791 -0.9918

13
O=CC[C@H](O)C=O conformer 3, 0.31 kcal/mol
O -0.8716 0.0282 2.1308
C -1.0629 -0.8423 1.3144
C -0.6289 -0.7595 -0.1188
C -0.0022 0.5738 -0.5147
O 0.1157 0.6364 -1.9095
C 1.3520 0.7630 0.1299
O 2.3406 0.9358 -0.5449
H -1.5882 -1.7695 1.6002
H 0.0539 -1.5879 -0.3289
H -1.5030 -0.9318 -0.7511
H -0.6431 1.3824 -0.1450
H 1.0459 0.8311 -2.0889
H 1.3917 0.7401 1.2262

13
O=CC[C@H](O)C=O conformer 4, 0.85 kcal/mol
O -0.4164 1.5357 1.2150
C -0.0611 1.7132 0.0754
C 0.5138 0.6131 -0.7764
C 0.0139 -0.7637 -0.3725
O -1.3285 -0.9077 -0.7426
C 0.1824 -1.0713 1.1003
O -0.6953 -1.6157 1.7240
H -0.1168 2.7156 -0.3797
H 0.2743 0.7863 -1.8251
H 1.6037 0.6713 -0.6887
H 0.6348 -1.5077 -0.8933
H -1.7659 -1.3237 0.0135
H 1.1610 -0.8455 1.5502

**O=CCCB(O)O**

conformer,shape,relative energy (kcal/mol)
1,O1-C2-C3-C4 -9°; C2-C3-C4-B5 69°; C3-C4-B5-O6 -60°; C4-B5-O6-H13 0°; C4-B5-O7-H14 179°; hydrogen bond O6-H···O1 1.90 Å,0.00
2,O1-C2-C3-C4 3°; C2-C3-C4-B5 -58°; C3-C4-B5-O6 146°; C4-B5-O6-H13 -8°; C4-B5-O7-H14 180°,1.63
3,O1-C2-C3-C4 -7°; C2-C3-C4-B5 55°; C3-C4-B5-O6 -147°; C4-B5-O6-H13 -179°; C4-B5-O7-H14 -179°,4.32
4,O1-C2-C3-C4 -122°; C2-C3-C4-B5 -173°; C3-C4-B5-O6 15°; C4-B5-O6-H13 179°; C4-B5-O7-H14 -178°,6.51

14
O=CCCB(O)O conformer 1, 0.00 kcal/mol
O -1.1566 -0.5055 1.7825
C -1.2729 0.6084 1.3199
C -0.3890 1.2082 0.2701
C 0.8655 0.4078 -0.0832
B 0.6278 -0.9613 -0.8427
O -0.1055 -1.9851 -0.3335
O 1.1999 -1.1185 -2.0713
H -2.0850 1.2613 1.6819
H -1.0263 1.3797 -0.6049
H -0.1340 2.2101 0.6290
H 1.4116 0.2019 0.8420
H 1.5126 1.0365 -0.6937
H -0.4576 -1.7559 0.5359
H 1.0097 -1.9876 -2.4321

14
O=CCCB(O)O conformer 2, 1.63 kcal/mol
O 1.1830 1.5723 -0.4694
C 1.7399 0.6373 0.0569
C 1.1301 -0.7275 0.1810
C -0.2356 -0.8061 -0.4879
B -1.2520 0.2419 0.1096
O -2.2272 0.8711 -0.6102
O -1.2022 0.4795 1.4515
H 2.7503 0.7619 0.4833
H 1.0593 -0.9445 1.2505
H 1.8451 -1.4481 -0.2261
H -0.1271 -0.6661 -1.5649
H -0.6445 -1.8095 -0.3435
H -2.1649 0.7076 -1.5502
H -1.8544 1.1301 1.7194

14
O=CCCB(O)O conformer 3, 4.32 kcal/mol
O -1.0354 1.6929 0.1906
C -0.4852 1.3356 1.2059
C 0.0729 -0.0418 1.4093
C -0.2711 -0.9796 0.2604
B 0.1816 -0.4184 -1.1374
O -0.5748 -0.7077 -2.2366
O 1.3673 0.2681 -1.1868
H -0.3612 2.0403 2.0469
H 1.1557 0.0780 1.5163
H -0.2842 -0.4067 2.3760
H -1.3434 -1.1728 0.2387
H 0.2162 -1.9435 0.4278
H -0.2431 -0.3543 -3.0622
H 1.6046 0.6098 -2.0488

14
O=CCCB(O)O conformer 4, 6.51 kcal/mol
O -0.8534 3.2393 0.6705
C -0.6187 2.3597 -0.1223
C -0.7598 0.8923 0.1519
C 0.5722 0.1689 -0.0630
B 0.4904 -1.3983 0.0211
O -0.7400 -1.9904 -0.0326
O 1.6642 -2.0893 0.1264
H -0.2521 2.6112 -1.1374
H -1.1339 0.7586 1.1651
H -1.5056 0.4912 -0.5391
H 1.3187 0.5260 0.6495
H 0.9759 0.4211 -1.0505
H -0.7394 -2.9474 0.0112
H 1.5817 -3.0431 0.1491